Enthalpies of isomers of C13H16F3N, calculated (gas phase, 298.15 K, ±0.012 eV)

isomer: enthalpy above the lowest of these (eV)
- CN(C)[C@@H]1CC[C@H]1c1ccc(C(F)(F)F)cc1: 0.000
- CN(C)[C@@H]1CC[C@@H]1c1ccc(C(F)(F)F)cc1: 0.112